Deprotonation enthalpy by substituent, computed (gas phase, 298.15 K, from a machine-learned potential, ±0.5 kcal/mol)

substituent	molecule	product	deprotonation enthalpy (kcal/mol)
cyano	CC(=O)NCCCC#N	CC(=O)NCC[CH-]C#N	363.3
carboxy	CC(=O)NCCCC(=O)O	CC(=O)NCC[CH-]C(=O)O	352.6
acetyl	CC(=O)CCCNC(C)=O	CC(=O)[CH-]CCNC(C)=O	349.3
methoxycarbonyl	COC(=O)CCCNC(C)=O	COC(=O)[CH-]CCNC(C)=O	355.8
formyl	CC(=O)NCCCC=O	CC(=O)NCC[CH-]C=O	346.1
carbamoyl	CC(=O)NCCCC(N)=O	CC(=O)NCC[CH-]C(N)=O	360.5
methylsulfonyl	CC(=O)NCCCS(C)(=O)=O	CC(=O)NCC[CH-]S(C)(=O)=O	363.3
nitro	CC(=O)NCCC[N+](=O)[O-]	CC(=O)NCC[CH-][N+](=O)[O-]	341.5